# Computed reaction thermochemistry (isolated molecules, 298.15 K, ±1.9 kJ/mol)

reaction: reaction enthalpy (kJ/mol) | Gibbs energy of reaction (kJ/mol)
C=CC#N + C=CC=C -> N#CC1CC=CCC1: -168 | -108
C=CC#N + C -> C#N + C=CC: 36 | 34
C=CC(=O)O + CO -> C=CC(=O)OC + O: -21 | -16
C=CC(=O)O + C -> C=C + CC(=O)O: 18 | 12
C=CC(=O)OO + C -> C=C + CC(=O)OO: 18 | 11
C=CC(=O)OO + [H][H] -> C=CC(=O)O + O: -327 | -338